## Effects of one substituent (calculated, isolated molecules, 298.15 K, from a machine-learned potential, ±0.5 kcal/mol)

### Addition of methanol to the carbonyl group with CO

| substituent | molecule | product | reaction enthalpy (kcal/mol) |
| --- | --- | --- | --- |
| ethyl | CCCC(=O)CN=[N+]=[N-] | CCCC(O)(CN=[N+]=[N-])OC | -10.2 |
| cyclopropyl | [N-]=[N+]=NCC(=O)CC1CC1 | COC(O)(CN=[N+]=[N-])CC1CC1 | -12.9 |
| phenyl | [N-]=[N+]=NCC(=O)Cc1ccccc1 | COC(O)(CN=[N+]=[N-])Cc1ccccc1 | -12.4 |
| benzyl | [N-]=[N+]=NCC(=O)CCc1ccccc1 | COC(O)(CCc1ccccc1)CN=[N+]=[N-] | -10.4 |
| H | CC(=O)CN=[N+]=[N-] | COC(C)(O)CN=[N+]=[N-] | -12.3 |
| mercapto | [N-]=[N+]=NCC(=O)CS | COC(O)(CS)CN=[N+]=[N-] | -12.6 |
| fluoro | [N-]=[N+]=NCC(=O)CF | COC(O)(CF)CN=[N+]=[N-] | -13.6 |

### Bond dissociation enthalpy

| substituent | molecule | product | bond dissociation enthalpy (kcal/mol) |
| --- | --- | --- | --- |
| chloromethyl | COCCC(=O)C(O)CCl | COCCC(=O)[C](O)CCl + [H] | 79.5 |
| H | COCCC(=O)CO | COCCC(=O)[CH]O + [H] | 81.0 |
| propynyl | CC#CC(O)C(=O)CCOC | CC#C[C](O)C(=O)CCOC + [H] | 72.2 |
| fluoromethyl | COCCC(=O)C(O)CF | COCCC(=O)[C](O)CF + [H] | 80.8 |
| 2-hydroxyethyl | COCCC(=O)C(O)CCO | COCCC(=O)[C](O)CCO + [H] | 78.8 |
| 2-furyl | COCCC(=O)C(O)c1ccco1 | COCCC(=O)[C](O)c1ccco1 + [H] | 71.8 |

### Proton affinity

| substituent | molecule | product | proton affinity (kcal/mol) |
| --- | --- | --- | --- |
| methyl | COC(=O)CC(C)=O | COC(=[OH+])CC(C)=O | 209.4 |
| mercapto | COC(=O)CC(=O)S | COC(=[OH+])CC(=O)S | 205.7 |
| chloromethyl | COC(=O)CC(=O)CCl | COC(=[OH+])CC(=O)CCl | 203.1 |
| carboxymethyl | COC(=O)CC(=O)CC(=O)O | COC(=[OH+])CC(=O)CC(=O)O | 207.6 |
| acetyl | COC(=O)CC(=O)C(C)=O | COC(=[OH+])CC(=O)C(C)=O | 203.6 |
| 2-hydroxyethyl | COC(=O)CC(=O)CCO | COC(=[OH+])CC(=O)CCO | 211.7 |
| hydroxy | COC(=O)CC(=O)O | COC(=[OH+])CC(=O)O | 205.0 |
| allyl | C=CCC(=O)CC(=O)OC | C=CCC(=O)CC(=[OH+])OC | 210.2 |